Enthalpies of homolysis (computed, isolated molecules, 298.15 K, some bonds left out, ±2 kJ/mol)

**CN(C)C(=O)CC(F)F**

bond: radicals formed; enthalpy of homolysis (kJ/mol)
C-N: methyl radical, [CH3] + C[N]C(=O)CC(F)F; 373
C-N: C[N]C + O=[C]CC(F)F; 386
C-C: CN(C)[C]=O + [CH2]C(F)F; 361
C-C: [CH2]C(=O)N(C)C + F[CH]F; 385
C-F: CN(C)C(=O)C[CH]F + fluorine atom, [F]; 508
C-H: [CH2]N(C)C(=O)CC(F)F + hydrogen atom, [H]; 386
C-H: CN(C)C(=O)[CH]C(F)F + hydrogen atom, [H]; 411
C-H: CN(C)C(=O)C[C](F)F + hydrogen atom, [H]; 431

**CN1CCOC(N(C)C)C1**

C-N: methyl radical, [CH3] + CN(C)C1C[N]CCO1; 335
C-N: CN1C[CH]OCC1 + C[N]C; 341
C-N: C[N]C1CN(C)CCO1 + methyl radical, [CH3]; 332
C-H: [CH2]N1CCOC(N(C)C)C1 + hydrogen atom, [H]; 390
C-H: CN1[CH]COC(N(C)C)C1 + hydrogen atom, [H]; 389
C-H: CN1C[CH]OC(N(C)C)C1 + hydrogen atom, [H]; 405
C-H: CN1CCO[C](N(C)C)C1 + hydrogen atom, [H]; 394
C-H: [CH2]N(C)C1CN(C)CCO1 + hydrogen atom, [H]; 392
C-H: CN1[CH]C(N(C)C)OCC1 + hydrogen atom, [H]; 394

**[N-]=[N+]=NCC[N+](=O)[O-]**

C-N: [N]=[N+]=[N-] + [CH2]C[N+](=O)[O-]; 301
C-C: [CH2]N=[N+]=[N-] + [CH2][N+](=O)[O-]; 338
C-H: [N-]=[N+]=N[CH]C[N+](=O)[O-] + hydrogen atom, [H]; 379
C-H: [N-]=[N+]=NC[CH][N+](=O)[O-] + hydrogen atom, [H]; 412
C-N: [CH2]CN=[N+]=[N-] + O=[N+][O-]; 255

**C#Cc1cccc(C(=O)NCC(C)=O)c1**

C-C: [C]#C + CC(=O)CNC(=O)c1c[c]ccc1; 584
C-C: C#Cc1c[c]ccc1 + CC(=O)CN[C]=O; 427
C-N: C#Cc1cccc([C]=O)c1 + CC(=O)C[NH]; 410
C-N: C#Cc1cccc(C([NH])=O)c1 + [CH2]C(C)=O; 380
C-C: C#Cc1cccc(C(=O)N[CH2])c1 + acetyl radical, C[C]=O; 328
C-C: C#Cc1cccc(C(=O)NC[C]=O)c1 + methyl radical, [CH3]; 366
C-H: [C]#Cc1cccc(C(=O)NCC(C)=O)c1 + hydrogen atom, [H]; 548
C-H: C#Cc1[c]ccc(C(=O)NCC(C)=O)c1 + hydrogen atom, [H]; 478
C-H: C#Cc1c[c]cc(C(=O)NCC(C)=O)c1 + hydrogen atom, [H]; 473
C-H: C#Cc1cc[c]c(C(=O)NCC(C)=O)c1 + hydrogen atom, [H]; 467
N-H: C#Cc1cccc(C(=O)[N]CC(C)=O)c1 + hydrogen atom, [H]; 454
C-H: C#Cc1cccc(C(=O)NCC([CH2])=O)c1 + hydrogen atom, [H]; 403
C-H: C#Cc1[c]c(C(=O)NCC(C)=O)ccc1 + hydrogen atom, [H]; 471

**NC(=O)c1ncn(C(C(N)=O)C(O)B(O)OB(O)O)n1**

C-N: amino radical, [NH2] + NC(=O)C(C(O)B(O)OB(O)O)n1cnc([C]=O)n1; 439
C-C: N[C]=O + NC(=O)C(C(O)B(O)OB(O)O)n1cn[c]n1; 459
C-C: NC(=O)c1ncn([CH]C(O)B(O)OB(O)O)n1 + N[C]=O; 355
C-N: NC(=O)c1ncn(C([C]=O)C(O)B(O)OB(O)O)n1 + amino radical, [NH2]; 430
C-C: NC(=O)[CH]n1cnc(C(N)=O)n1 + O[CH]B(O)OB(O)O; 299
C-O: NC(=O)c1ncn(C([CH]B(O)OB(O)O)C(N)=O)n1 + hydroxyl radical, [OH]; 389
C-B: NC(=O)c1ncn(C([CH]O)C(N)=O)n1 + O[B]OB(O)O; 428
B-O: NC(=O)c1ncn(C(C(N)=O)C(O)[B]OB(O)O)n1 + hydroxyl radical, [OH]; 665
B-O: NC(=O)c1ncn(C(C(N)=O)C(O)[B]O)n1 + [O]B(O)O; 657
B-O: NC(=O)c1ncn(C(C(N)=O)C(O)B([O])O)n1 + O[B]O; 626
B-O: NC(=O)c1ncn(C(C(N)=O)C(O)B(O)O[B]O)n1 + hydroxyl radical, [OH]; 631
N-H: [NH]C(=O)c1ncn(C(C(N)=O)C(O)B(O)OB(O)O)n1 + hydrogen atom, [H]; 497
C-H: NC(=O)c1n[c]n(C(C(N)=O)C(O)B(O)OB(O)O)n1 + hydrogen atom, [H]; 505
C-H: NC(=O)[C](C(O)B(O)OB(O)O)n1cnc(C(N)=O)n1 + hydrogen atom, [H]; 370
N-H: [NH]C(=O)C(C(O)B(O)OB(O)O)n1cnc(C(N)=O)n1 + hydrogen atom, [H]; 477
C-H: NC(=O)c1ncn(C([C](O)B(O)OB(O)O)C(N)=O)n1 + hydrogen atom, [H]; 361
O-H: NC(=O)c1ncn(C(C(N)=O)C([O])B(O)OB(O)O)n1 + hydrogen atom, [H]; 442
O-H: NC(=O)c1ncn(C(C(N)=O)C(O)B([O])OB(O)O)n1 + hydrogen atom, [H]; 506
O-H: NC(=O)c1ncn(C(C(N)=O)C(O)B(O)OB([O])O)n1 + hydrogen atom, [H]; 496

**FC(F)(F)CSCCc1ccccc1**

C-F: fluorine atom, [F] + F[C](F)CSCCc1ccccc1; 528
C-C: F[C](F)F + [CH2]SCCc1ccccc1; 386
C-S: [CH2]C(F)(F)F + [S]CCc1ccccc1; 316
C-S: FC(F)(F)C[S] + [CH2]Cc1ccccc1; 319
C-C: [CH2]SCC(F)(F)F + benzyl radical, [CH2]c1ccccc1; 303
C-C: [CH2]CSCC(F)(F)F + phenyl radical, [c]1ccccc1; 430
C-H: FC(F)(F)[CH]SCCc1ccccc1 + hydrogen atom, [H]; 396
C-H: FC(F)(F)CS[CH]Cc1ccccc1 + hydrogen atom, [H]; 399
C-H: FC(F)(F)CSC[CH]c1ccccc1 + hydrogen atom, [H]; 364
C-H: FC(F)(F)CSCCc1[c]cccc1 + hydrogen atom, [H]; 471
C-H: FC(F)(F)CSCCc1c[c]ccc1 + hydrogen atom, [H]; 471
C-H: FC(F)(F)CSCCc1cc[c]cc1 + hydrogen atom, [H]; 473

**CS(=O)(=O)CC(=O)OCCc1ccccc1**

C-S: methyl radical, [CH3] + O=C(C[S](=O)=O)OCCc1ccccc1; 312
C-S: C[S](=O)=O + [CH2]C(=O)OCCc1ccccc1; 281
C-C: [CH2]S(C)(=O)=O + O=[C]OCCc1ccccc1; 399
C-O: CS(=O)(=O)C[C]=O + [O]CCc1ccccc1; 433
C-O: CS(=O)(=O)CC([O])=O + [CH2]Cc1ccccc1; 397
C-C: [CH2]OC(=O)CS(C)(=O)=O + benzyl radical, [CH2]c1ccccc1; 335
C-C: [CH2]COC(=O)CS(C)(=O)=O + phenyl radical, [c]1ccccc1; 441
C-H: [CH2]S(=O)(=O)CC(=O)OCCc1ccccc1 + hydrogen atom, [H]; 439
C-H: CS(=O)(=O)[CH]C(=O)OCCc1ccccc1 + hydrogen atom, [H]; 421
C-H: CS(=O)(=O)CC(=O)O[CH]Cc1ccccc1 + hydrogen atom, [H]; 417
C-H: CS(=O)(=O)CC(=O)OC[CH]c1ccccc1 + hydrogen atom, [H]; 376
C-H: CS(=O)(=O)CC(=O)OCCc1[c]cccc1 + hydrogen atom, [H]; 468
C-H: CS(=O)(=O)CC(=O)OCCc1c[c]ccc1 + hydrogen atom, [H]; 471
C-H: CS(=O)(=O)CC(=O)OCCc1cc[c]cc1 + hydrogen atom, [H]; 472